Relaxed molecules, calculated positions (Å). Atoms in no particular order

Positions:
H1 -1.554 -3.121 -1.410
C2 -0.896 -2.366 -1.009
C3 0.307 3.707 1.009
N4 0.056 2.284 0.886
C5 0.861 -0.438 -0.013
H6 0.923 4.014 0.168
H7 0.829 3.910 1.939
C8 -0.439 -0.529 0.496
H9 -0.624 4.273 1.013
O10 0.026 -3.964 -2.990
H11 -2.310 -1.578 0.389
N12 0.824 -3.127 -2.592
C13 0.388 -2.234 -1.519
O14 1.958 -2.981 -3.025
C15 -0.640 1.604 1.811
H16 1.562 0.264 0.413
N17 -0.895 0.278 1.541
H18 2.271 -1.234 -1.433
C19 1.272 -1.285 -1.031
S20 -1.211 2.276 3.216
H21 0.177 1.866 -0.021
H22 -1.581 -0.112 2.166
C23 -1.307 -1.506 -0.007

SMILES: CNC(=S)Nc1ccc([N+](=O)[O-])cc1

---

Positions:
C1 1.030 -1.153 -1.100
C2 -0.131 1.082 -2.837
H3 -0.285 -0.293 3.294
C4 -0.663 0.682 1.483
Si5 -0.356 0.083 -1.276
O6 -2.020 0.702 1.650
H7 0.709 1.731 0.221
H8 -2.240 0.246 2.466
C9 -1.999 -0.794 -1.292
C10 0.149 0.137 2.399
C11 1.644 0.073 2.284
H12 -0.988 2.111 -0.020
C13 2.135 -1.309 2.330
H14 -0.142 0.436 -3.716
N15 2.503 -2.404 2.376
H16 -0.928 1.817 -2.954
C17 -0.290 1.296 0.179
H18 2.126 0.618 3.098
H19 -2.826 -0.086 -1.343
H20 1.988 0.516 1.351
H21 0.943 -1.734 -0.181
H22 1.018 -1.857 -1.933
H23 0.820 1.617 -2.831
H24 -2.132 -1.395 -0.392
H25 -2.068 -1.459 -2.155
H26 2.008 -0.667 -1.098

SMILES: C[Si](C)(C)C/C(O)=C\CC#N

---

Positions:
H1 2.098 1.229 -1.075
H2 0.821 -1.572 -0.705
H3 -1.885 -1.337 0.174
C4 0.802 -0.579 -1.131
C5 1.627 0.482 -0.455
C6 -1.869 -0.429 0.776
C7 0.132 0.504 -0.333
H8 0.717 -0.549 -2.206
C9 -0.511 0.160 0.989
H10 -0.385 1.265 -0.902
H11 0.111 -0.587 1.493
H12 -0.586 1.034 1.635
S13 -3.261 0.185 1.318
H14 2.190 0.196 0.421

SMILES: S=CCC1CC1

---

Positions:
C1 -0.298 3.298 -0.254
H2 1.580 1.621 -0.080
C3 -1.383 -2.210 0.147
H4 -0.163 4.370 -0.339
H5 -1.613 0.824 -2.144
H6 1.702 -2.435 -1.509
C7 -0.907 2.641 -1.245
H8 -1.596 0.796 -0.376
C9 -1.146 -2.322 2.512
C10 -0.038 -1.492 2.474
H11 2.543 0.478 -1.976
H12 -2.693 -3.340 1.451
C13 -0.271 -1.378 0.070
H14 1.261 -0.372 1.194
F15 -1.570 -2.779 3.701
C16 2.634 -0.595 -1.898
H17 -0.475 -1.203 -2.041
H18 -0.313 1.757 1.233
O19 0.246 0.569 -1.287
C20 1.593 -1.359 -1.576
C21 0.302 2.614 0.942
H22 3.598 -1.036 -2.096
O23 1.640 2.200 0.689
C24 0.217 -0.849 -1.264
H25 0.352 3.295 1.788
C26 -1.832 -2.695 1.372
H27 -1.268 3.189 -2.106
C28 0.399 -1.025 1.243
C29 -1.058 1.149 -1.260
H30 -1.911 -2.483 -0.757
H31 0.466 -1.226 3.391

SMILES: C=C[C@H](OC/C=C\CO)c1ccc(F)cc1